Bond strengths of Cc1cc(C2CC2)on1, computed (gas phase, 298.15 K, ±0.5 kcal/mol)

bond  radicals formed                            bond dissociation enthalpy (kcal/mol)
C-H   [CH2]c1cc(C2CC2)on1 + [H] (hydrogen atom)  92.4
C-H   Cc1cc([C]2CC2)on1 + [H] (hydrogen atom)    98.3
C-C   [CH3] (methyl radical) + [c]1cc(C2CC2)on1  108.6
C-H   Cc1cc(C2[CH]C2)on1 + [H] (hydrogen atom)   108.7
C-C   Cc1c[c]on1 + [CH]1CC1                      120.2
C-H   Cc1[c]c(C2CC2)on1 + [H] (hydrogen atom)    120.6